Relaxed molecules: computed positions (Å); atoms in the order of the SMILES, hydrogens last

atom x y z
C1 1.476 2.803 -0.050
S2 1.356 1.473 -1.202
O3 2.328 1.665 -2.230
O4 -0.031 1.289 -1.530
C5 1.824 0.044 -0.234
C6 0.657 -0.280 0.666
O7 0.524 0.197 1.768
C8 -0.386 -1.243 0.088
O9 -0.026 -2.083 -0.701
C10 -1.800 -1.059 0.561
C11 -2.666 -2.266 0.286
Cl12 -2.237 -3.608 1.382
H13 0.883 2.572 0.830
H14 1.078 3.672 -0.567
H15 2.522 2.954 0.203
H16 2.722 0.273 0.333
H17 1.999 -0.747 -0.962
H18 -1.799 -0.793 1.616
H19 -2.185 -0.192 0.013
H20 -3.714 -2.042 0.457
H21 -2.524 -2.630 -0.726

Bonds of each atom but hydrogen, with their lengths:
C1: S2 1.764, H13 1.086, H14 1.087, H15 1.087
S2: C1 1.764, O3 1.428, O4 1.437, C5 1.788
O3: S2 1.428
O4: S2 1.437
C5: S2 1.788, C6 1.509, H16 1.086, H17 1.089
C6: C5 1.509, O7 1.208, C8 1.533
O7: C6 1.208
C8: C6 1.533, O9 1.207, C10 1.502
O9: C8 1.207
C10: C8 1.502, C11 1.511, H18 1.088, H19 1.096
C11: C10 1.511, Cl12 1.785, H20 1.085, H21 1.085
Cl12: C11 1.785

Double bonds: S2=O3, S2=O4, C6=O7, C8=O9

SMILES: CS(=O)(=O)CC(=O)C(=O)CCCl


atom x y z
C1 -0.843 0.976 2.589
C2 -0.577 0.624 1.325
C3 0.784 0.690 0.798
C4 1.159 0.360 -0.445
C5 2.571 0.431 -0.931
C6 3.088 -0.913 -1.407
O7 2.299 -1.306 -2.524
C8 -1.653 0.144 0.396
O9 -2.899 0.122 1.046
C10 -3.916 -0.322 0.179
H11 -0.049 1.320 3.237
H12 -1.846 0.927 2.982
H13 1.537 1.045 1.497
H14 0.429 0.001 -1.161
H15 2.644 1.131 -1.768
H16 3.221 0.798 -0.135
H17 4.140 -0.824 -1.693
H18 3.008 -1.647 -0.601
H19 2.580 -2.178 -2.803
H20 -1.698 0.800 -0.483
H21 -1.401 -0.862 0.031
H22 -4.845 -0.318 0.741
H23 -3.717 -1.337 -0.179
H24 -4.015 0.341 -0.687

Bonds of each atom but hydrogen, with their lengths:
C1: C2 1.339, H11 1.081, H12 1.078
C2: C1 1.339, C3 1.461, C8 1.500
C3: C2 1.461, C4 1.340, H13 1.087
C4: C3 1.340, C5 1.495, H14 1.084
C5: C4 1.495, C6 1.517, H15 1.094, H16 1.091
C6: C5 1.517, O7 1.423, H17 1.094, H18 1.093
O7: C6 1.423, H19 0.958
C8: C2 1.500, O9 1.406, H20 1.098, H21 1.099
O9: C8 1.406, C10 1.408
C10: O9 1.408, H22 1.086, H23 1.095, H24 1.095

Double bonds: C1=C2, C3=C4

C3=C4 E: C2 and C5 on opposite sides

SMILES: C=C(/C=C/CCO)COC


atom x y z
C1 -2.966 2.235 -0.267
C2 -3.185 1.241 0.836
O3 -3.043 1.508 2.007
C4 -3.604 -0.160 0.401
C5 -2.377 -0.957 0.003
O6 -2.142 -1.228 -1.154
C7 -1.471 -1.401 1.130
C8 -0.037 -1.544 0.662
C9 0.519 -0.203 0.228
O10 -0.186 0.790 0.248
C11 1.935 -0.119 -0.218
C12 2.457 1.136 -0.540
C13 3.768 1.270 -0.965
C14 4.546 0.127 -1.065
F15 5.814 0.248 -1.476
C16 4.065 -1.132 -0.758
C17 2.748 -1.248 -0.330
H18 -2.506 3.134 0.130
H19 -2.337 1.797 -1.040
H20 -3.928 2.481 -0.720
H21 -4.089 -0.635 1.252
H22 -4.271 -0.116 -0.457
H23 -1.553 -0.694 1.955
H24 -1.852 -2.362 1.486
H25 0.595 -1.955 1.451
H26 0.018 -2.227 -0.188
H27 1.813 2.000 -0.450
H28 4.193 2.230 -1.217
H29 4.711 -1.991 -0.855
H30 2.360 -2.226 -0.090

Bonds of each atom but hydrogen, with their lengths:
C1: C2 1.501, H18 1.085, H19 1.089, H20 1.091
C2: C1 1.501, O3 1.209, C4 1.526
O3: C2 1.209
C4: C2 1.526, C5 1.516, H21 1.089, H22 1.088
C5: C4 1.516, O6 1.211, C7 1.513
O6: C5 1.211
C7: C5 1.513, C8 1.515, H23 1.090, H24 1.093
C8: C7 1.515, C9 1.515, H25 1.091, H26 1.092
C9: C8 1.515, O10 1.218, C11 1.487
O10: C9 1.218
C11: C9 1.487, C12 1.397, C17 1.396
C12: C11 1.397, C13 1.385, H27 1.081
C13: C12 1.385, C14 1.386, H28 1.080
C14: C13 1.386, F15 1.338, C16 1.382
F15: C14 1.338
C16: C14 1.382, C17 1.390, H29 1.079
C17: C11 1.396, C16 1.390, H30 1.079

Double bonds: C2=O3, C5=O6, C9=O10
Aromatic bonds: C11:C12, C11:C17, C12:C13, C13:C14, C14:C16, C16:C17

SMILES: CC(=O)CC(=O)CCC(=O)c1ccc(F)cc1


atom x y z
N1 1.077 -5.274 3.192
C2 0.799 -4.306 2.620
C3 0.451 -3.107 1.916
C4 -0.868 -2.643 1.936
C5 -1.198 -1.482 1.260
C6 -0.224 -0.766 0.556
C7 -0.579 0.459 -0.144
C8 -1.744 1.165 -0.252
C9 -1.446 2.288 -1.069
C10 -0.124 2.203 -1.412
B11 0.807 3.091 -2.281
O12 2.087 2.694 -2.480
O13 0.374 4.255 -2.849
O14 0.403 1.075 -0.841
C15 1.091 -1.239 0.537
C16 1.428 -2.401 1.213
H17 -1.620 -3.194 2.481
H18 -2.219 -1.130 1.277
H19 -2.689 0.918 0.198
H20 -2.131 3.063 -1.366
H21 2.572 3.316 -3.029
H22 -0.536 4.473 -2.649
H23 1.844 -0.689 -0.008
H24 2.445 -2.765 1.199

Bonds of each atom but hydrogen, with their lengths:
N1: C2 1.158
C2: N1 1.158, C3 1.433
C3: C2 1.433, C4 1.398, C16 1.395
C4: C3 1.398, C5 1.383, H17 1.080
C5: C4 1.383, C6 1.399, H18 1.080
C6: C5 1.399, C7 1.455, C15 1.398
C7: C6 1.455, C8 1.367, O14 1.353
C8: C7 1.367, C9 1.420, H19 1.075
C9: C8 1.420, C10 1.368, H20 1.076
C10: C9 1.368, B11 1.553, O14 1.370
B11: C10 1.553, O12 1.355, O13 1.366
O12: B11 1.355, H21 0.961
O13: B11 1.366, H22 0.957
O14: C7 1.353, C10 1.370
C15: C6 1.398, C16 1.386, H23 1.080
C16: C3 1.395, C15 1.386, H24 1.080

Triple bond: N1#C2
Aromatic bonds: C3:C4, C3:C16, C4:C5, C5:C6, C6:C15, C7:C8, C7:O14, C8:C9, C9:C10, C10:O14, C15:C16

SMILES: N#Cc1ccc(-c2ccc(B(O)O)o2)cc1


atom x y z
C1 -2.465 2.899 -0.314
C2 -1.339 2.235 0.431
O3 -1.467 1.828 1.565
C4 -0.016 2.130 -0.303
C5 0.812 0.944 0.155
C6 0.225 -0.381 -0.254
N7 -0.873 -0.342 -0.919
O8 -1.349 -1.616 -1.251
C9 0.937 -1.584 0.139
C10 0.754 -2.930 -0.017
C11 1.853 -3.564 0.631
C12 2.623 -2.567 1.133
O13 2.089 -1.358 0.848
H14 -3.310 3.061 0.346
H15 -2.756 2.254 -1.144
H16 -2.131 3.845 -0.740
H17 -0.196 2.100 -1.376
H18 0.529 3.054 -0.092
H19 0.898 0.958 1.241
H20 1.825 1.011 -0.242
H21 -2.163 -1.410 -1.714
H22 -0.065 -3.394 -0.530
H23 2.044 -4.620 0.712
H24 3.538 -2.553 1.694

Bonds of each atom but hydrogen, with their lengths:
C1: C2 1.505, H14 1.084, H15 1.091, H16 1.090
C2: C1 1.505, O3 1.212, C4 1.517
O3: C2 1.212
C4: C2 1.517, C5 1.517, H17 1.088, H18 1.093
C5: C4 1.517, C6 1.506, H19 1.089, H20 1.090
C6: C5 1.506, N7 1.284, C9 1.452
N7: C6 1.284, O8 1.400
O8: N7 1.400, H21 0.959
C9: C6 1.452, C10 1.367, O13 1.371
C10: C9 1.367, C11 1.425, H22 1.072
C11: C10 1.425, C12 1.356, H23 1.076
C12: C11 1.356, O13 1.352, H24 1.073
O13: C9 1.371, C12 1.352

Double bonds: C2=O3, C6=N7
Aromatic bonds: C9:C10, C9:O13, C10:C11, C11:C12, C12:O13

C6=N7 Z: C9 and O8 on the same side

SMILES: CC(=O)CC/C(=N/O)c1ccco1


atom x y z
O1 1.359 1.859 1.369
N2 1.359 0.641 1.453
O3 2.235 -0.028 1.982
C4 0.191 -0.091 0.857
C5 -1.089 0.327 1.558
C6 -2.238 -0.535 1.048
C7 -2.213 -0.670 -0.447
C8 -1.166 -0.321 -1.197
C9 0.126 0.207 -0.634
C10 1.306 -0.391 -1.355
C11 2.516 0.389 -1.605
O12 1.565 0.143 -2.650
H13 0.409 -1.142 1.035
H14 -1.275 1.378 1.336
H15 -0.979 0.225 2.638
H16 -2.198 -1.528 1.505
H17 -3.188 -0.098 1.360
H18 -3.098 -1.068 -0.928
H19 -1.208 -0.418 -2.274
H20 0.171 1.291 -0.772
H21 1.394 -1.472 -1.297
H22 2.557 1.415 -1.261
H23 3.463 -0.117 -1.723

Bonds of each atom but hydrogen, with their lengths:
O1: N2 1.221
N2: O1 1.221, O3 1.223, C4 1.502
O3: N2 1.223
C4: N2 1.502, C5 1.518, C9 1.522, H13 1.088
C5: C4 1.518, C6 1.524, H14 1.090, H15 1.090
C6: C5 1.524, C7 1.501, H16 1.094, H17 1.091
C7: C6 1.501, C8 1.334, H18 1.083
C8: C7 1.334, C9 1.505, H19 1.082
C9: C4 1.522, C8 1.505, C10 1.507, H20 1.094
C10: C9 1.507, C11 1.461, O12 1.425, H21 1.086
C11: C10 1.461, O12 1.434, H22 1.083, H23 1.080
O12: C10 1.425, C11 1.434

Double bonds: O1=N2, C7=C8

SMILES: O=[N+]([O-])[C@H]1CCC=C[C@@H]1[C@@H]1CO1